Binding of pairs of molecules (calculated, isolated molecules, best geometry found, against the relaxed molecules far apart, ±0.1 kcal/mol)

pair             interaction energy (kcal/mol)  closest contact
O=C(F)CO with S  -4.1                           H···S 2.44 Å